# Geometry and vibrations (calculated, gas phase, Å, at the energy minimum)

## CC(=O)[C@H]1CCC[C@@H]1O[N+](=O)[O-], C7H11NO4

Vibrational wavenumbers, cm⁻¹: 40, 47, 78, 107, 150, 158, 196, 233, 276, 308, 364, 415, 525, 580, 595, 633, 643, 732, 778, 853, 882, 889, 909, 933, 936, 962, 981, 1001, 1026, 1044, 1112, 1128, 1168, 1205, 1207, 1260, 1300, 1309, 1325, 1332, 1344, 1358, 1367, 1392, 1411, 1473, 1483, 1485, 1498, 1512, 1689, 1772, 3040, 3052, 3055, 3065, 3068, 3111, 3114, 3120, 3129, 3133, 3165
Zero-point energy: 116.4 kcal/mol
Entropy at 298.15 K (vibrations below 60 cm^-1 counted as 60): 448.3 J/(mol K)
Rotational constants (GHz): 1.157, 0.857, 0.582

23
C7H11NO4
H 1.5199 -1.8141 -1.2291
H -0.5552 -1.4583 1.8988
C 1.4110 -1.5754 0.9093
C -2.7734 0.7577 0.0594
C -0.1071 -1.4132 0.9080
C 1.7883 -1.0691 -0.4795
H 2.8396 -0.8201 -0.6042
H 1.8592 -0.9403 1.6753
O 1.6942 1.2781 -0.2653
C -0.3300 -0.0446 0.2285
O -0.0181 2.5097 -0.9921
C 0.8923 0.1470 -0.6939
H -0.5564 -2.1937 0.2915
H 1.7283 -2.6002 1.0907
H -0.3210 0.7398 0.9865
H -2.9419 0.4301 1.0861
O -1.7295 -0.6078 -1.5944
N 1.0746 2.5109 -0.4724
H -3.6740 0.6235 -0.5310
O 1.7307 3.4392 -0.0934
H 0.6067 0.2970 -1.7308
C -1.6334 -0.0104 -0.5441
H -2.5048 1.8142 0.0961

## CC(=O)[C@H]1CCC[C@@H]1S, C7H12OS

Vibrational wavenumbers, cm⁻¹: 36, 47, 118, 127, 156, 208, 243, 273, 369, 399, 439, 574, 605, 622, 744, 823, 846, 893, 919, 926, 957, 974, 997, 1018, 1056, 1106, 1136, 1171, 1196, 1222, 1246, 1281, 1293, 1312, 1318, 1341, 1350, 1386, 1410, 1474, 1486, 1495, 1502, 1521, 1764, 2703, 3034, 3039, 3042, 3053, 3068, 3080, 3100, 3112, 3114, 3124, 3163
Zero-point energy: 111.5 kcal/mol
Entropy at 298.15 K (vibrations below 60 cm^-1 counted as 60): 417.6 J/(mol K)
Rotational constants (GHz): 1.621, 1.240, 0.797

21
C7H12OS
H -1.1499 2.2175 2.0364
H 2.5023 -0.6265 -0.3570
H -2.8024 1.8872 1.4716
C 0.6906 0.1999 -1.1561
H 0.4372 2.4109 -1.9337
O -1.7933 1.4662 -0.8069
C 0.0274 0.3105 0.2090
H 2.0494 -1.3463 -1.9016
C 0.8159 -1.9873 -0.1908
H 0.2917 -2.6362 -0.8910
S 1.5455 1.6957 -1.7071
H -1.8157 0.6037 2.2273
H -1.2255 -1.4683 0.3904
H -0.0740 -1.2916 1.7027
C 1.6568 -0.9620 -0.9626
H 0.7341 0.7732 0.9043
C -0.2067 -1.1625 0.6303
H -0.0631 -0.0569 -1.9009
C -1.8032 1.4760 1.5737
H 1.4296 -2.6247 0.4422
C -1.2468 1.1216 0.2198

## CC(=O)[C@H]1CCC[C@@H]1S(C)(=O)=O, C8H14O3S

Vibrational wavenumbers, cm⁻¹: 11, 46, 58, 125, 155, 162, 185, 199, 247, 272, 297, 302, 343, 409, 495, 514, 538, 586, 605, 627, 719, 773, 873, 895, 902, 934, 950, 961, 972, 982, 993, 1022, 1053, 1106, 1114, 1146, 1179, 1188, 1207, 1252, 1272, 1302, 1320, 1339, 1349, 1354, 1355, 1362, 1387, 1413, 1463, 1463, 1473, 1484, 1487, 1497, 1511, 1774, 3041, 3044, 3059, 3060, 3062, 3063, 3091, 3110, 3111, 3113, 3123, 3167, 3169, 3176
Zero-point energy: 136.4 kcal/mol
Entropy at 298.15 K (vibrations below 60 cm^-1 counted as 60): 470.6 J/(mol K)
Rotational constants (GHz): 1.137, 0.713, 0.552

26
C8H14O3S
C 0.5166 0.2781 0.6761
O -1.2452 -2.1019 0.6883
C -0.0996 -0.1947 -0.6556
H 2.7685 -1.2825 2.8283
H 1.9158 1.7069 -0.1433
H -2.9522 -2.4105 -1.5809
C -0.1414 2.2298 -0.5436
H 0.4049 1.0978 -2.3048
H 0.1179 3.1577 -1.0500
C 1.6697 -0.5990 1.1275
H -2.1782 -1.1319 -2.5529
H 0.9936 -1.3489 2.9854
H -1.2378 -2.5798 -2.0538
C 1.8381 -0.7694 2.6092
O -2.6210 -0.1378 0.0530
C -0.3423 1.0631 -1.5121
H -1.0567 2.3926 0.0266
H -1.3276 1.0725 -1.9747
H -0.2460 0.3028 1.4574
C 0.9588 1.7227 0.3829
C -2.0237 -1.8813 -1.7817
H 1.0734 2.3127 1.2906
H 0.5706 -0.9100 -1.1325
H 1.8123 0.2009 3.1062
O 2.4196 -1.1049 0.3215
S -1.5883 -1.0848 -0.2670

## CC(=O)N[C@H]1CCC[C@H]1C(C)(C)C, C11H21NO

Vibrational wavenumbers, cm⁻¹: 14, 45, 51, 65, 71, 122, 174, 187, 237, 244, 268, 279, 304, 324, 358, 378, 394, 439, 443, 477, 546, 604, 625, 643, 696, 779, 815, 856, 893, 910, 947, 951, 956, 960, 987, 995, 1016, 1026, 1041, 1056, 1059, 1066, 1092, 1142, 1186, 1215, 1238, 1251, 1258, 1270, 1290, 1298, 1312, 1330, 1346, 1352, 1383, 1394, 1400, 1403, 1409, 1430, 1479, 1488, 1493, 1494, 1495, 1497, 1502, 1514, 1516, 1524, 1530, 1547, 1743, 3000, 3022, 3025, 3033, 3046, 3053, 3055, 3066, 3093, 3096, 3097, 3102, 3104, 3107, 3112, 3121, 3124, 3126, 3133, 3151, 3654
Zero-point energy: 193.6 kcal/mol
Entropy at 298.15 K (vibrations below 60 cm^-1 counted as 60): 511.3 J/(mol K)
Rotational constants (GHz): 1.061, 0.585, 0.474

34
C11H21NO
C 2.3043 0.2408 0.7784
H 1.8756 -3.8544 -1.5229
C 0.0622 0.9642 0.4756
H 0.3232 -4.4224 -0.9242
H -1.6977 -0.9019 -0.9571
H -1.7647 0.6139 2.4375
H 0.3853 -3.0678 -2.0725
C -2.0571 0.1330 1.5023
H 2.7520 0.7499 -1.2893
N 0.7105 -1.3156 -0.2605
H -1.7240 2.8504 1.1640
H 2.4766 0.7618 1.7211
O 1.3436 -3.0328 1.0672
H 2.9722 2.0874 -0.1858
C -1.9258 0.1618 -0.9774
H -3.0082 0.2627 -1.0719
C -2.0236 2.2956 0.2732
H 0.5324 1.3034 -1.6276
H 0.6142 -0.7723 1.7153
C -1.4667 0.8698 0.3003
C 0.8783 -3.5374 -1.2233
H 0.7381 2.7255 -0.6358
C 0.8751 -0.3038 0.7699
H 0.2063 1.5741 1.3753
C 2.3391 1.2293 -0.4026
C 0.8670 1.6451 -0.6464
H -1.6713 2.8428 -0.6019
H -3.1135 2.2749 0.2380
H 3.0394 -0.5574 0.6996
H 0.5066 -1.0319 -1.2011
H -1.4834 0.6026 -1.8718
C 1.0038 -2.6212 -0.0293
H -1.7232 -0.9045 1.5340
H -3.1468 0.1344 1.4494